**Computed conformers (gas phase, atoms numbered as in the SMILES, hydrogens last, ±0.1 kcal/mol)**

NC(=O)[C@H]1CCC[C@@H](C(F)(F)F)C1:

conformer: shape | energy above the lowest (kcal/mol)
- 1: H14-N1-C2-O3 -179°; N1-C2-C4-C5 118°; C7-C8-C9-F10 63°; C2 on C4 equatorial; C9 on C8 equatorial | 0.00
- 2: H14-N1-C2-O3 -180°; N1-C2-C4-C5 135°; C7-C8-C9-F10 58° | 5.71
- 3: H14-N1-C2-O3 1°; N1-C2-C4-C5 -101°; C7-C8-C9-F10 -62° | 6.62

NC(=O)[C@H]1CCC[C@H](C=O)C1:

- 1: H12-N1-C2-O3 -8°; N1-C2-C4-C5 143°; C7-C8-C9-O10 -131°; C2 on C4 equatorial; C9 on C8 axial | 0.00
- 2: H12-N1-C2-O3 3°; N1-C2-C4-C5 103°; C7-C8-C9-O10 5°; C2 on C4 equatorial; C9 on C8 axial | 0.92
- 3: H12-N1-C2-O3 -170°; N1-C2-C4-C5 55°; C7-C8-C9-O10 0°; C2 on C4 axial; C9 on C8 equatorial | 1.11
- 4: H12-N1-C2-O3 -168°; N1-C2-C4-C5 66°; C7-C8-C9-O10 -120°; C2 on C4 axial; C9 on C8 equatorial | 1.16
- 5: H12-N1-C2-O3 165°; N1-C2-C4-C5 -179°; C7-C8-C9-O10 -2°; C2 on C4 axial; C9 on C8 equatorial | 2.17

NC(=O)[C@H]1CCC[C@@H](C=O)C1:

- 1: H12-N1-C2-O3 6°; N1-C2-C4-C5 104°; C7-C8-C9-O10 -4°; C2 on C4 equatorial; C9 on C8 equatorial | 0.00
- 2: H12-N1-C2-O3 -8°; N1-C2-C4-C5 135°; C7-C8-C9-O10 127°; C2 on C4 equatorial; C9 on C8 equatorial | 0.08
- 3: H12-N1-C2-O3 168°; N1-C2-C4-C5 34°; C7-C8-C9-O10 -3°; C2 on C4 axial; C9 on C8 axial | 0.67
- 4: H12-N1-C2-O3 -169°; N1-C2-C4-C5 -63°; C7-C8-C9-O10 3°; C2 on C4 equatorial; C9 on C8 equatorial | 1.25
- 5: H12-N1-C2-O3 -154°; N1-C2-C4-C5 -153°; C7-C8-C9-O10 150°; C2 on C4 axial; C9 on C8 axial; hydrogen bond N1-H···O10 2.02 Å | 1.47

NC(=O)[C@H]1CCC[C@@H](CO)C1:

- 1: H12-N1-C2-O3 -173°; N1-C2-C4-C5 135°; C7-C8-C9-O10 -174°; C8-C9-O10-H24 -177°; C2 on C4 equatorial; C9 on C8 equatorial | 0.00
- 2: H12-N1-C2-O3 4°; N1-C2-C4-C5 112°; C7-C8-C9-O10 -62°; C8-C9-O10-H24 178°; C2 on C4 equatorial; C9 on C8 equatorial | 0.13
- 3: H12-N1-C2-O3 177°; N1-C2-C4-C5 117°; C7-C8-C9-O10 -63°; C8-C9-O10-H24 70°; C2 on C4 equatorial; C9 on C8 equatorial | 0.24
- 4: H12-N1-C2-O3 -8°; N1-C2-C4-C5 132°; C7-C8-C9-O10 -176°; C8-C9-O10-H24 69°; C2 on C4 equatorial; C9 on C8 equatorial | 0.43
- 5: H12-N1-C2-O3 175°; N1-C2-C4-C5 105°; C7-C8-C9-O10 60°; C8-C9-O10-H24 67°; C2 on C4 equatorial; C9 on C8 equatorial | 0.46

NC(=O)[C@H]1CCC[C@H](F)C1:

- 1: H11-N1-C2-O3 -1°; N1-C2-C4-C5 112°; C2 on C4 equatorial; F9 on C8 axial | 0.00
- 2: H11-N1-C2-O3 -168°; N1-C2-C4-C5 -63°; C2 on C4 equatorial; F9 on C8 axial | 2.58
- 3: H11-N1-C2-O3 176°; N1-C2-C4-C5 94° | 5.13
- 4: H11-N1-C2-O3 -173°; N1-C2-C4-C5 68° | 5.61

NC(=O)[C@H]1CCC[C@H](O)C1:

- 1: H11-N1-C2-O3 -175°; N1-C2-C4-C5 123°; C7-C8-O9-H21 57°; C2 on C4 equatorial; O9 on C8 axial | 0.00
- 2: H11-N1-C2-O3 -6°; N1-C2-C4-C5 -5°; C7-C8-O9-H21 -177°; C2 on C4 equatorial; O9 on C8 axial | 0.98
- 3: H11-N1-C2-O3 -172°; N1-C2-C4-C5 141°; C7-C8-O9-H21 -46°; C2 on C4 equatorial; O9 on C8 axial | 1.38
- 4: H11-N1-C2-O3 -177°; N1-C2-C4-C5 -63°; C7-C8-O9-H21 -63°; C2 on C4 equatorial; O9 on C8 axial | 3.20
- 5: H11-N1-C2-O3 3°; N1-C2-C4-C5 74°; C7-C8-O9-H21 171° | 5.90